## Enthalpies of isomers (computed, gas phase, 298.15 K, ±0.2 kcal/mol)

### C7H13NO2S

isomer	relative enthalpy (kcal/mol)
NS(=O)(=O)[C@H]1CCC[C@@H]2C[C@H]21	29.1
NS(=O)(=O)[C@H]1CCC[C@H]2C[C@@H]21	28.4
NS(=O)(=O)[C@H]1CCC[C@@H]2C[C@@H]21	0.9
NS(=O)(=O)[C@H]1CCC[C@H]2C[C@H]21	0.0

### C7H14N2O

isomer	relative enthalpy (kcal/mol)
NC[C@H]1CCC(=O)[C@H](N)C1	1.7
NC[C@H]1CCC(=O)[C@@H](N)C1	0.0